Isomers, computed (isolated molecules, 298.15 K)

C14H20N4O3 (±0.9 kcal/mol)

isomer	enthalpy above the lowest of these (kcal/mol)
CO[C@H]1CO[C@H]2CCNC[C@H](C#Cc3nnc[nH]3)[C@@]12OC	92.0
O=C(N[C@H]1CC[C@@H]2CCCC[C@H]2C1)c1n[nH]cc1[N+](=O)[O-]	56.4
CC(=O)Nc1cccc(OC(=O)N2CCCC[C@H]2NN)c1	0.0

C9H12O (±0.2 kcal/mol)

isomer	enthalpy above the lowest of these (kcal/mol)
C#CC[C@H](O)/C=C\CC=C	1.4
C#CC[C@H](O)/C=C/CC=C	0.0

C16H16O3S (±0.3 kcal/mol)

isomer	enthalpy above the lowest of these (kcal/mol)
O=C(Oc1cccc2cscc12)[C@H]1O[C@H]2CCCC[C@@H]21	9.7
O=C(Oc1cccc2cscc12)[C@H]1O[C@@H]2CCCC[C@H]21	9.1
O=C(Oc1cccc2cscc12)[C@H]1O[C@H]2CCCC[C@H]21	0.3
O=C(Oc1cccc2cscc12)[C@H]1O[C@@H]2CCCC[C@@H]21	0.0

C11H16N4O3S2 (±0.3 kcal/mol)

isomer	enthalpy above the lowest of these (kcal/mol)
NC(=O)[C@H]1CCC[C@H](S(=O)(=O)Nc2cccnn2)SC1	0.4
NC(=O)[C@H]1CCC[C@@H](S(=O)(=O)Nc2cccnn2)SC1	0.0

C5H6F3NO5S (±0.7 kcal/mol)

isomer	enthalpy above the lowest of these (kcal/mol)
CS(=O)(=O)/C=N/OC(=O)COC(F)(F)F	9.4
CS(=O)(=O)CC(=O)O/N=C\OC(F)(F)F	0.0

C15H21NO (±0.3 kcal/mol)

isomer	enthalpy above the lowest of these (kcal/mol)
CC(=O)NC/C=C/c1cccc(C(C)(C)C)c1	0.1
CC(=O)NC/C=C\c1cccc(C(C)(C)C)c1	0.0

C6H8O5S (±0.5 kcal/mol)

isomer	enthalpy above the lowest of these (kcal/mol)
CS(=O)(=O)Oc1ccc(CO)o1	31.3
CS(=O)(=O)CC(=O)C(=O)CC=O	28.0
COC(=O)COC(=S)CC(=O)O	0.0

C4H10O3 (±0.17 kcal/mol)

isomer	enthalpy above the lowest of these (kcal/mol)
C[C@H](O)[C@H](O)CO	0.5
C[C@H](O)[C@@H](O)CO	0.0